# Reaction enthalpies from bond strengths, computed (isolated molecules, 298.15 K, bond dissociation enthalpies in kJ/mol, ±1.9 kJ/mol)

CCC(=O)CCO + hydrogen bromide, Br -> CC(Br)C(=O)CCO + hydrogen, [H][H]; broken C-H in CCC(=O)CCO 381.5, Br-H in hydrogen bromide, Br 364.7; formed C-Br in CC(Br)C(=O)CCO 252.7, H-H in hydrogen, [H][H] 435.4; ΔH 746.2 - 688.1 = 58.1 kJ/mol